# Computed effects of one substituent (isolated molecules, 298.15 K, ±1.8 kJ/mol)

## Bond dissociation enthalpy

| substituent | molecule | product | bond dissociation enthalpy (kJ/mol) |
| --- | --- | --- | --- |
| methylsulfonyl | CC(N)CS(C)(=O)=O | C[C](N)CS(C)(=O)=O + [H] | 370.0 |
| chloro | CC(N)CCl | C[C](N)CCl + [H] | 371.0 |
| amino | CC(N)CN | C[C](N)CN + [H] | 377.8 |
| vinyl | C=CCC(C)N | C=CC[C](C)N + [H] | 379.1 |
| trimethylsilyl | CC(N)C[Si](C)(C)C | C[C](N)C[Si](C)(C)C + [H] | 379.1 |
| fluoromethyl | CC(N)CCF | C[C](N)CCF + [H] | 379.1 |
| isopropyl | CC(C)CC(C)N | C[C](N)CC(C)C + [H] | 380.1 |
| methoxymethyl | COCCC(C)N | COCC[C](C)N + [H] | 380.6 |
| carboxymethyl | CC(N)CCC(=O)O | C[C](N)CCC(=O)O + [H] | 380.6 |
| trifluoromethyl | CC(N)CC(F)(F)F | C[C](N)CC(F)(F)F + [H] | 380.7 |
| H | CC(C)N | C[C](C)N + [H] | 381.1 |
| methyl | CCC(C)N | CC[C](C)N + [H] | 382.1 |
| methoxy | COCC(C)N | COC[C](C)N + [H] | 382.1 |
| acetoxy | CC(=O)OCC(C)N | C[C](N)COC(C)=O + [H] | 383.3 |
| 2-hydroxyethyl | CC(N)CCCO | C[C](N)CCCO + [H] | 383.4 |
| cyano | CC(N)CC#N | C[C](N)CC#N + [H] | 383.5 |
| cyanomethyl | CC(N)CCC#N | C[C](N)CCC#N + [H] | 383.7 |
| hydroxymethyl | CC(N)CCO | C[C](N)CCO + [H] | 384.3 |

| substituent | molecule | product | bond dissociation enthalpy (kJ/mol) |
| --- | --- | --- | --- |
| 2-thienyl | CPc1cccs1 | C[P]c1cccs1 + [H] | 314.9 |
| methoxy | COPC | CO[P]C + [H] | 315.4 |
| vinyl | C=CPC | C=C[P]C + [H] | 317.7 |
| phenoxy | CPOc1ccccc1 | C[P]Oc1ccccc1 + [H] | 318.1 |
| 4-methylphenyl | CPc1ccc(C)cc1 | C[P]c1ccc(C)cc1 + [H] | 319.4 |
| hydroxy | CPO | C[P]O + [H] | 319.4 |
| 4-chlorophenyl | CPc1ccc(Cl)cc1 | C[P]c1ccc(Cl)cc1 + [H] | 319.6 |
| isopropenyl | C=C(C)PC | C=C(C)[P]C + [H] | 319.8 |
| chloro | CPCl | C[P]Cl + [H] | 320.0 |
| fluoro | CPF | C[P]F + [H] | 324.7 |
| cyano | CPC#N | C[P]C#N + [H] | 326.9 |
| dimethylphosphino | CPP(C)C | C[P]P(C)C + [H] | 328.4 |
| 2-oxopropyl | CPCC(C)=O | C[P]CC(C)=O + [H] | 336.4 |
| cyclopropyl | CPC1CC1 | C[P]C1CC1 + [H] | 337.1 |
| benzyl | CPCc1ccccc1 | C[P]Cc1ccccc1 + [H] | 337.7 |
| aminomethyl | CPCN | C[P]CN + [H] | 338.1 |
| isopropyl | CPC(C)C | C[P]C(C)C + [H] | 338.6 |
| carboxymethyl | CPCC(=O)O | C[P]CC(=O)O + [H] | 338.8 |
| difluoromethyl | CPC(F)F | C[P]C(F)F + [H] | 340.9 |
| methoxymethyl | COCPC | COC[P]C + [H] | 342.7 |

## Deprotonation enthalpy

| substituent | molecule | product | deprotonation enthalpy (kJ/mol) |
| --- | --- | --- | --- |
| 4-fluorophenyl | C=CCC(CC=O)c1ccc(F)cc1 | C=CCC([CH-]C=O)c1ccc(F)cc1 | 1478.2 |
| dihydroxyboryl | C=CCC(CC=O)B(O)O | C=CCC([CH-]C=O)B(O)O | 1489.6 |
| allyl | C=CCC(CC=C)CC=O | C=CCC([CH-]C=O)CC=C | 1503.3 |
| cyclobutyl | C=CCC(CC=O)C1CCC1 | C=CCC([CH-]C=O)C1CCC1 | 1507.8 |
| methyl | C=CCC(C)CC=O | C=CCC(C)[CH-]C=O | 1509.7 |
| H | C=CCCCC=O | C=CCC[CH-]C=O | 1515.1 |